## Computed conformers (isolated molecules, atoms numbered as in the SMILES, hydrogens last, ±0.1 kcal/mol)

### COC(=O)CC(=O)/C=C\CSC

{"conformer": "1", "shape": "C1-O2-C3-O4 -4°; O2-C3-C5-C6 -85°; C3-C5-C6-O7 3°; C5-C6-C8-C9 171°; C8-C9-C10-S11 107°", "relative_energy_kcal_per_mol": 0.00}
{"conformer": "2", "shape": "C1-O2-C3-O4 4°; O2-C3-C5-C6 82°; C3-C5-C6-O7 2°; C5-C6-C8-C9 -179°; C8-C9-C10-S11 -105°", "relative_energy_kcal_per_mol": 0.01}
{"conformer": "3", "shape": "C1-O2-C3-O4 0°; O2-C3-C5-C6 -113°; C3-C5-C6-O7 -127°; C5-C6-C8-C9 -164°; C8-C9-C10-S11 104°", "relative_energy_kcal_per_mol": 0.06}
{"conformer": "4", "shape": "C1-O2-C3-O4 0°; O2-C3-C5-C6 174°; C3-C5-C6-O7 -113°; C5-C6-C8-C9 -171°; C8-C9-C10-S11 -108°", "relative_energy_kcal_per_mol": 0.54}

### CC(O)(O)CC(=O)O

{"conformer": "1", "shape": "C1-C2-O3-H12 -169°; C1-C2-O4-H13 -72°; C1-C2-C5-C6 178°; C2-C5-C6-O7 -39°; C5-C6-O8-H16 178°; hydrogen bond O3-H···O7 1.94 Å", "relative_energy_kcal_per_mol": 0.00}
{"conformer": "2", "shape": "C1-C2-O3-H12 -178°; C1-C2-O4-H13 177°; C1-C2-C5-C6 -180°; C2-C5-C6-O7 0°; C5-C6-O8-H16 180°; hydrogen bond O3-H···O7 2.18 Å; hydrogen bond O4-H···O7 2.20 Å", "relative_energy_kcal_per_mol": 1.02}
{"conformer": "3", "shape": "C1-C2-O3-H12 65°; C1-C2-O4-H13 173°; C1-C2-C5-C6 171°; C2-C5-C6-O7 -129°; C5-C6-O8-H16 -179°", "relative_energy_kcal_per_mol": 2.05}
{"conformer": "4", "shape": "C1-C2-O3-H12 67°; C1-C2-O4-H13 70°; C1-C2-C5-C6 -66°; C2-C5-C6-O7 -18°; C5-C6-O8-H16 177°; hydrogen bond O3-H···O7 2.04 Å", "relative_energy_kcal_per_mol": 2.39}
{"conformer": "5", "shape": "C1-C2-O3-H12 -179°; C1-C2-O4-H13 -53°; C1-C2-C5-C6 69°; C2-C5-C6-O7 -78°; C5-C6-O8-H16 -178°", "relative_energy_kcal_per_mol": 3.26}